Calculated forces (±0.009 eV/Å), one bond to hydrogen stretched or pressed. Atoms in the order of the SMILES, hydrogens last

molecule	bond	relaxed length (Å)	length (Å)	force on H, away from its neighbour (eV/Å)	energy above the relaxed shape (eV)
N#CC[C@H]1C=C[C@H](c2ccc(N)cc2)C=C1	C6–H21	1.084	0.953	6.609	0.378